Proton affinities, calculated (gas phase, 298.15 K, ±0.02 eV)

COP(=O)(CC=CCCO)OC

ion formed: atom; proton affinity (eV)
COP(=[OH+])(CC=CCCO)OC: O; 9.713
COP(=O)(CC=CCCO)[OH+]C: O; 8.757

COP(=O)(CC=CCF)OC

COP(=[OH+])(CC=CCF)OC: O; 9.272
COP(=O)(CC=CCF)[OH+]C: O; 8.458

COP(=O)(OC)OCC=CCN

COP(=O)(OC)OCC=CC[NH3+]: N; 10.379

COP(=O)(OC)OCC=CCS(C)(=O)=O

COP(=[OH+])(OC)OCC=CCS(C)(=O)=O: O; 9.801
COP(=O)(OCC=CCS(C)(=O)=O)[OH+]C: O; 8.958

CP(C)(=O)CC=CCBr

CP(C)(=[OH+])CC=CCBr: O; 9.747

CP(C)(=O)CC=CCCc1ccccc1

CP(C)(=[OH+])CC=CCCc1ccccc1: O; 10.079

CS(=O)(=O)CC=CCBr

CS(=O)(=[OH+])CC=CCBr: O; 8.574

CS(=O)(=O)CC=CCC(F)(F)F

CS(=O)(=[OH+])CC=CCC(F)(F)F: O; 8.472